**Acidities (calculated, isolated molecules, 298.15 K, from a machine-learned potential, ±0.02 eV)**

O=C(C=NO)c1cnc2nnsc2c1

ion formed: atom; deprotonation enthalpy (eV)
O=C(C=N[O-])c1cnc2nnsc2c1: O; 14.166

C#CCN=CCC(C)(C)C

[C-]#CCN=CCC(C)(C)C: C; 16.102

O=C1CC(F)CCN1[N+](=O)[O-]

O=C1[CH-]C(F)CCN1[N+](=O)[O-]: C; 14.917

CCCOC(=O)C(C)N

CCCOC(=O)[C-](C)N: C; 16.155
CCCOC(=O)C(C)[NH-]: N; 16.741